Reaction energies, computed (isolated molecules, 298.15 K, ±0.03 eV)

{"reaction": "Cc1nc(C2CC2)c(Cl)s1 + hydrogen chloride, Cl -> Cc1nc(C2CC2)cs1 + chlorine, ClCl", "type": "reverse of the chlorination of the aromatic ring", "reaction_enthalpy_ev": 1.171, "gibbs_energy_of_reaction_ev": 1.151}
{"reaction": "Cc1nc(C2CC2)c([N+](=O)[O-])s1 + water, O -> Cc1nc(C2CC2)cs1 + nitric acid, O[N+](=O)[O-]", "type": "reverse of the nitration of the aromatic ring with nitric acid", "reaction_enthalpy_ev": 1.191, "gibbs_energy_of_reaction_ev": 1.125}
{"reaction": "CC(C)CC(CC(O)C#N)[N+](=O)[O-] -> CC(C)CC(CC=O)[N+](=O)[O-] + hydrogen cyanide, C#N", "type": "reverse of the addition of hydrogen cyanide to the carbonyl group", "reaction_enthalpy_ev": 0.618, "gibbs_energy_of_reaction_ev": 0.145}
{"reaction": "propane, CCC + CCC(CC=O)[N+](=O)[O-] -> CC(C)CC(CC=O)[N+](=O)[O-] + methane, C", "type": "reverse of the exchange of groups with methane", "reaction_enthalpy_ev": -0.129, "gibbs_energy_of_reaction_ev": -0.028}
{"reaction": "FC(F)(F)c1cccc(NCCCl)c1 + hydrogen chloride, Cl -> CCNc1cccc(C(F)(F)F)c1 + chlorine, ClCl", "type": "reverse of the chlorination of a saturated carbon", "reaction_enthalpy_ev": 1.234, "gibbs_energy_of_reaction_ev": 1.181}
{"reaction": "CCNc1cc([N+](=O)[O-])cc(C(F)(F)F)c1 + water, O -> CCNc1cccc(C(F)(F)F)c1 + nitric acid, O[N+](=O)[O-]", "type": "reverse of the nitration of the aromatic ring with nitric acid", "reaction_enthalpy_ev": 1.287, "gibbs_energy_of_reaction_ev": 1.227}
{"reaction": "O=C(Nc1snnc1[N+](=O)[O-])NC1CCCN1 + water, O -> O=C(Nc1cnns1)NC1CCCN1 + nitric acid, O[N+](=O)[O-]", "type": "reverse of the nitration of the aromatic ring with nitric acid", "reaction_enthalpy_ev": 1.278, "gibbs_energy_of_reaction_ev": 1.205}
{"reaction": "O=C(Nc1cnns1)NC1CCC(Cl)N1 + hydrogen chloride, Cl -> O=C(Nc1cnns1)NC1CCCN1 + chlorine, ClCl", "type": "reverse of the chlorination of a saturated carbon", "reaction_enthalpy_ev": 1.480, "gibbs_energy_of_reaction_ev": 1.468}
{"reaction": "ethane, CC + NCOC(=O)COC=O -> CC(=O)OCC(=O)OCN + methane, C", "type": "reverse of the exchange of groups with methane", "reaction_enthalpy_ev": -0.457, "gibbs_energy_of_reaction_ev": -0.445}
{"reaction": "CC(=O)OCC(=O)OC(N)Cl + hydrogen chloride, Cl -> CC(=O)OCC(=O)OCN + chlorine, ClCl", "type": "reverse of the chlorination of a saturated carbon", "reaction_enthalpy_ev": 1.294, "gibbs_energy_of_reaction_ev": 1.257}
{"reaction": "N=C=NCS(=O)CCl + hydrogen chloride, Cl -> CS(=O)CN=C=N + chlorine, ClCl", "type": "reverse of the chlorination of a saturated carbon", "reaction_enthalpy_ev": 1.092, "gibbs_energy_of_reaction_ev": 1.069}
{"reaction": "CS(=O)C(Cl)N=C=N + hydrogen chloride, Cl -> CS(=O)CN=C=N + chlorine, ClCl", "type": "reverse of the chlorination of a saturated carbon", "reaction_enthalpy_ev": 1.202, "gibbs_energy_of_reaction_ev": 1.177}
{"reaction": "CSCC(C)OC(=O)CC(F)(F)Cl + hydrogen chloride, Cl -> CSCC(C)OC(=O)CC(F)F + chlorine, ClCl", "type": "reverse of the chlorination of a saturated carbon", "reaction_enthalpy_ev": 1.179, "gibbs_energy_of_reaction_ev": 1.147}
{"reaction": "CSCC(C)(Cl)OC(=O)CC(F)F + hydrogen chloride, Cl -> CSCC(C)OC(=O)CC(F)F + chlorine, ClCl", "type": "reverse of the chlorination of a saturated carbon", "reaction_enthalpy_ev": 1.164, "gibbs_energy_of_reaction_ev": 1.142}
{"reaction": "CC=C[N+](=O)[O-] + acetaldehyde, CC=O -> CC(=O)C=C[N+](=O)[O-] + methane, C", "type": "reverse of the exchange of groups with methane", "reaction_enthalpy_ev": -0.235, "gibbs_energy_of_reaction_ev": -0.154}
{"reaction": "COC(C)(O)C=C[N+](=O)[O-] -> CC(=O)C=C[N+](=O)[O-] + methanol, CO", "type": "reverse of the addition of methanol to the carbonyl group", "reaction_enthalpy_ev": 0.444, "gibbs_energy_of_reaction_ev": -0.136}